## Bond strengths, calculated (gas phase, 298.15 K, ±1.9 kJ/mol)

### NC1CCCC(CO)C1

bond	radicals formed	bond dissociation enthalpy (kJ/mol)
C-C	NC1C[CH]CCC1 + [CH2]O	359.5
C-N	amino radical, [NH2] + OCC1C[CH]CCC1	363.4
C-H	N[C]1CCCC(CO)C1 + hydrogen atom, [H]	381.4
C-O	[CH2]C1CCCC(N)C1 + hydroxyl radical, [OH]	394.7
C-H	NC1CCC[C](CO)C1 + hydrogen atom, [H]	396.3
C-H	NC1CCCC([CH]O)C1 + hydrogen atom, [H]	399.2
C-H	NC1CC[CH]C(CO)C1 + hydrogen atom, [H]	411.2
C-H	NC1C[CH]CC(CO)C1 + hydrogen atom, [H]	412.1
C-H	NC1[CH]C(CO)CCC1 + hydrogen atom, [H]	412.8
C-H	NC1[CH]CCC(CO)C1 + hydrogen atom, [H]	415.6
N-H	[NH]C1CCCC(CO)C1 + hydrogen atom, [H]	420.6
O-H	NC1CCCC(C[O])C1 + hydrogen atom, [H]	436.9

### NC1CCCC(Cl)C1

bond	radicals formed	bond dissociation enthalpy (kJ/mol)
C-Cl	NC1C[CH]CCC1 + chlorine atom, [Cl]	359.1
C-N	amino radical, [NH2] + ClC1C[CH]CCC1	361.1
C-H	N[C]1CCCC(Cl)C1 + hydrogen atom, [H]	380.0
C-H	NC1CCC[C](Cl)C1 + hydrogen atom, [H]	403.4
C-H	NC1CC[CH]C(Cl)C1 + hydrogen atom, [H]	410.9
C-H	NC1C[CH]CC(Cl)C1 + hydrogen atom, [H]	414.2
C-H	NC1[CH]C(Cl)CCC1 + hydrogen atom, [H]	414.7
C-H	NC1[CH]CCC(Cl)C1 + hydrogen atom, [H]	418.4
N-H	[NH]C1CCCC(Cl)C1 + hydrogen atom, [H]	421.1

### NC1CCCC(N)C1

bond	radicals formed	bond dissociation enthalpy (kJ/mol)
C-N	amino radical, [NH2] + NC1C[CH]CCC1	361.3
C-H	N[C]1CCCC(N)C1 + hydrogen atom, [H]	380.4
C-H	NC1C[CH]CC(N)C1 + hydrogen atom, [H]	413.4
C-H	NC1[CH]CCC(N)C1 + hydrogen atom, [H]	417.0
C-H	NC1[CH]C(N)CCC1 + hydrogen atom, [H]	421.0
N-H	[NH]C1CCCC(N)C1 + hydrogen atom, [H]	421.5